Acidities (calculated, isolated molecules, 298.15 K, ±0.4 kcal/mol)

**BrCc1nc[nH]n1**

ion formed: atom; deprotonation enthalpy (kcal/mol)
BrCc1nc[n-]n1: N; 335.9

**BrCc1nnn[nH]1**

BrCc1nnn[n-]1: N; 323.5